Bond dissociation enthalpies, computed (gas phase, 298.15 K, ±0.4 kcal/mol)

**NC(CO)CS**

bond: radicals formed | bond dissociation enthalpy (kcal/mol)
C-S: [CH2]C(N)CO + sulfanyl radical ([SH]) | 75.3
C-C: N[CH]CO + [CH2]S | 78.6
C-C: N[CH]CS + [CH2]O | 80.4
S-H: NC(CO)C[S] + hydrogen atom ([H]) | 86.6
C-N: amino radical ([NH2]) + OC[CH]CS | 87.1
C-H: N[C](CO)CS + hydrogen atom ([H]) | 91.0
C-H: NC([CH]O)CS + hydrogen atom ([H]) | 94.1
C-H: NC([CH]S)CO + hydrogen atom ([H]) | 94.3
C-O: [CH2]C(N)CS + hydroxyl radical ([OH]) | 96.2
N-H: [NH]C(CO)CS + hydrogen atom ([H]) | 101.2
O-H: NC(C[O])CS + hydrogen atom ([H]) | 105.8

**Fc1cnsc1S**

S-H: Fc1cnsc1[S] + hydrogen atom ([H]) | 77.9
C-S: Fc1[c]snc1 + sulfanyl radical ([SH]) | 92.2
C-H: Fc1[c]nsc1S + hydrogen atom ([H]) | 111.9
C-F: fluorine atom ([F]) + Sc1[c]cns1 | 124.9

**O=[N+]([O-])C1C=CC=C1**

C-N: O=[N+][O-] + [CH]1C=CC=C1 | 38.6
C-H: O=[N+]([O-])[C]1C=CC=C1 + hydrogen atom ([H]) | 77.7
C-H: O=[N+]([O-])C1C=[C]C=C1 + hydrogen atom ([H]) | 116.3
C-H: O=[N+]([O-])C1[C]=CC=C1 + hydrogen atom ([H]) | 117.5

**Cc1cccc(C(=O)OCC(F)(F)F)c1**

C-O: Cc1cccc(C([O])=O)c1 + [CH2]C(F)(F)F | 87.8
C-H: [CH2]c1cccc(C(=O)OCC(F)(F)F)c1 + hydrogen atom ([H]) | 90.1
C-C: [CH2]OC(=O)c1cccc(C)c1 + F[C](F)F | 96.3
C-H: Cc1cccc(C(=O)O[CH]C(F)(F)F)c1 + hydrogen atom ([H]) | 99.5
C-O: Cc1cccc([C]=O)c1 + [O]CC(F)(F)F | 100.3
C-C: methyl radical ([CH3]) + O=C(OCC(F)(F)F)c1c[c]ccc1 | 103.9
C-C: Cc1c[c]ccc1 + O=[C]OCC(F)(F)F | 109.6
C-H: Cc1[c]ccc(C(=O)OCC(F)(F)F)c1 + hydrogen atom ([H]) | 112.7
C-H: Cc1c[c]cc(C(=O)OCC(F)(F)F)c1 + hydrogen atom ([H]) | 113.0
C-H: Cc1[c]c(C(=O)OCC(F)(F)F)ccc1 + hydrogen atom ([H]) | 113.8
C-H: Cc1cc[c]c(C(=O)OCC(F)(F)F)c1 + hydrogen atom ([H]) | 114.3
C-F: Cc1cccc(C(=O)OC[C](F)F)c1 + fluorine atom ([F]) | 126.9